## Calculated bond strengths of C[Si](C)(C)C(CC(F)F)C(=O)O (gas phase, 298.15 K, from a machine-learned potential, ±2 kJ/mol)

bond: radicals formed; bond dissociation enthalpy (kJ/mol)
C-F: C[Si](C)(C)C(C[CH]F)C(=O)O + [F] (fluorine atom); 511
O-H: C[Si](C)(C)C(CC(F)F)C([O])=O + [H] (hydrogen atom); 453
C-O: C[Si](C)(C)C([C]=O)CC(F)F + [OH] (hydroxyl radical); 452
C-H: C[Si](C)(C)C(C[C](F)F)C(=O)O + [H] (hydrogen atom); 422
C-H: [CH2][Si](C)(C)C(CC(F)F)C(=O)O + [H] (hydrogen atom); 420
C-H: C[Si](C)(C)C([CH]C(F)F)C(=O)O + [H] (hydrogen atom); 413
C-H: C[Si](C)(C)[C](CC(F)F)C(=O)O + [H] (hydrogen atom); 391
C-C: [CH2]C(C(=O)O)[Si](C)(C)C + F[CH]F; 388
C-Si: [CH3] (methyl radical) + C[Si](C)C(CC(F)F)C(=O)O; 388
C-C: C[Si](C)(C)[CH]CC(F)F + O=[C]O; 382
C-Si: C[Si](C)C + O=C(O)[CH]CC(F)F; 358
C-C: C[Si](C)(C)[CH]C(=O)O + [CH2]C(F)F; 358